## Isomers of C9H15N, computed (gas phase, 298.15 K, ±0.009 eV)

| isomer | ΔH relative to the lowest isomer listed (eV) |
| --- | --- |
| CC[C@H]1CCCC[C@@H]1C#N | 0.019 |
| CC[C@H]1CCCC[C@H]1C#N | 0.000 |